# Calculated heats of reaction (isolated molecules, 298.15 K, machine-learned potential, ±3 kJ/mol)

| reaction | type | reaction enthalpy (kJ/mol) |
| --- | --- | --- |
| NCCC=Cc1cccc(F)c1[N+](=O)[O-] + O = NCCC=Cc1cccc(F)c1 + O[N+](=O)[O-] | reverse of the nitration of the aromatic ring with nitric acid | 93.4 |
| NCCC=Cc1cc(F)cc([N+](=O)[O-])c1 + O = NCCC=Cc1cccc(F)c1 + O[N+](=O)[O-] | reverse of the nitration of the aromatic ring with nitric acid | 122.2 |
| NCC(Cl)C=Cc1cccc(F)c1 + Cl = NCCC=Cc1cccc(F)c1 + ClCl | reverse of the chlorination of a saturated carbon | 129.1 |
| NCCCC(Br)c1cccc(F)c1 = NCCC=Cc1cccc(F)c1 + Br | reverse of the addition of hydrogen bromide to the C=C bond | 57.3 |
| NCCCC(O)c1cccc(N)c1 = NCCC=Cc1cccc(N)c1 + O | reverse of the addition of water to the C=C bond | 40.2 |
| NCCC1CC=CCC1c1cccc(N)c1 = NCCC=Cc1cccc(N)c1 + C=CC=C | reverse of the Diels-Alder reaction with 1,3-butadiene | 151.9 |
| Nc1cccc(C=CCC(N)Cl)c1 + Cl = NCCC=Cc1cccc(N)c1 + ClCl | reverse of the chlorination of a saturated carbon | 149.4 |
| NCCCC(Br)c1cccc(N)c1 = NCCC=Cc1cccc(N)c1 + Br | reverse of the addition of hydrogen bromide to the C=C bond | 59.3 |